## Calculated enthalpies of isomers (gas phase, 298.15 K)

### C12H25NSi (±0.2 kcal/mol)

isomer	relative enthalpy (kcal/mol)
C[Si](C)(C)[C@]12CCCC[C@H]1CCCN2	0.0
C[Si](C)(C)[C@]12CCCC[C@@H]1CCCN2	1.1

### C7H14N2O3 (±0.5 kcal/mol)

isomer	relative enthalpy (kcal/mol)
COC(=O)C[C@H](N)CNC(C)=O	0.0
CN(C)CC(=O)OC(=O)CCN	22.4
NCCOC(=O)[C@H]1CCNCO1	27.4
COC(=O)[C@H]1CN(CN)CCO1	33.4
COC(=O)N1CCN(OC)CC1	55.2

### C9H14O2S2 (±0.2 kcal/mol)

isomer	relative enthalpy (kcal/mol)
CC(C)(CC(=O)O)[C@H]1C[C@@H]2S[C@@H]2S1	0.0
CC(C)(CC(=O)O)[C@H]1C[C@H]2S[C@H]2S1	3.6

### C15H21NOS (±0.3 kcal/mol)

isomer	relative enthalpy (kcal/mol)
c1ccc(CO[C@H]2CC[C@@H]3CSCC[C@H]3C2)nc1	0.0
c1ccc(CO[C@H]2CC[C@@H]3CSCC[C@@H]3C2)nc1	2.4
c1ccc(CO[C@H]2CC[C@H]3CSCC[C@@H]3C2)nc1	6.0
c1ccc(CO[C@H]2CC[C@H]3CSCC[C@H]3C2)nc1	8.1